Conformers, calculated (gas phase, atoms numbered as in the SMILES, hydrogens last, ±0.4 kJ/mol)

**C#C[C@@]12SCC[C@@H](C(=O)O)[C@@H]1[C@@H](C#N)[C@@H]1CCN[C@@H]12**

conformer: shape, relative energy (kJ/mol)
- 1: C6-C7-C8-O9 -3°; C7-C8-O10-H26 179°; C2 on C3 axial; C19 on C3 equatorial; C8 on C7 axial; C12 on C11 axial, 0.00
- 2: C6-C7-C8-O9 88°; C7-C8-O10-H26 179°, 16.44
- 3: C6-C7-C8-O9 37°; C7-C8-O10-H26 -176°, 21.47
- 4: C6-C7-C8-O9 -23°; C7-C8-O10-H26 178°, 23.15

**C#C[C@@]12SCC[C@@H](C(=O)O)[C@@H]1[C@H](C#N)[C@@H]1CCN[C@@H]12**

- 1: C6-C7-C8-O9 85°; C7-C8-O10-H26 180°; C2 on C3 equatorial; C19 on C3 axial; C8 on C7 equatorial; C12 on C11 equatorial, 0.00
- 2: C6-C7-C8-O9 -87°; C7-C8-O10-H26 -180°; C2 on C3 equatorial; C19 on C3 axial; C8 on C7 equatorial; C12 on C11 equatorial, 4.64
- 3: C6-C7-C8-O9 0°; C7-C8-O10-H26 179°; C2 on C3 axial; C19 on C3 equatorial; C8 on C7 axial; C12 on C11 axial, 13.00
- 4: C6-C7-C8-O9 85°; C7-C8-O10-H26 -12°; C2 on C3 equatorial; C19 on C3 axial; C8 on C7 equatorial; C12 on C11 equatorial, 24.22

**C#C[C@@]12SCC[C@H](C(=O)O)[C@@H]1[C@@H](C#N)[C@H]1CCN[C@H]12**

- 1: C6-C7-C8-O9 -6°; C7-C8-O10-H26 174°; C2 on C3 axial; C19 on C3 equatorial; C8 on C7 equatorial; C12 on C11 axial, 0.00
- 2: C6-C7-C8-O9 -13°; C7-C8-O10-H26 174°; C2 on C3 axial; C19 on C3 equatorial; C8 on C7 equatorial; C12 on C11 axial, 4.72
- 3: C6-C7-C8-O9 141°; C7-C8-O10-H26 -174°; C2 on C3 axial; C19 on C3 equatorial; C8 on C7 equatorial; C12 on C11 axial, 13.74